Computed geometry (gas phase, Å, at the energy minimum)

**CO[C@@H](O[C@]1(C)CS1)SC, C6H12O2S2**

Rotational constants (GHz): 1.470, 0.708, 0.559

22
C6H12O2S2
H -2.950 1.703 1.432
C 1.682 1.781 -1.002
H -1.390 2.092 0.663
C 1.646 -0.729 -1.587
O -1.831 0.086 0.989
H -2.719 1.434 -0.314
C -2.238 1.410 0.667
C -0.943 -0.442 0.073
H 0.908 -1.442 -1.944
H 0.712 -1.479 2.152
H -0.954 -1.711 2.744
S 0.274 1.702 -2.157
C -0.175 -2.104 2.098
H 1.528 2.420 -0.144
C 0.991 0.483 -0.982
H 2.656 1.832 -1.468
H 2.255 -1.224 -0.830
O 0.274 0.277 0.191
H 0.076 -3.118 2.398
H -1.312 -0.342 -0.955
H 2.272 -0.424 -2.422
S -0.759 -2.206 0.397

**CO[C@@H](O[C@@]1(OC)S[C@@H](C[Si](C)(C)C)[C@@H]1F)C(C)(C)C/C=N\O, C15H30FNO4SSi**

Rotational constants (GHz): 0.395, 0.108, 0.101

53
C15H30FNO4SSi
C 2.716 -5.087 -2.217
C 1.418 -2.357 -2.362
H -2.996 0.991 2.373
C -0.333 2.378 3.077
H -3.713 1.001 -2.337
H 2.645 -3.299 0.519
H 1.565 -2.554 -3.429
H -1.313 2.844 3.161
Si 1.366 -4.028 -1.478
H -2.651 2.215 -1.577
C 1.206 4.652 1.747
H 2.759 -6.061 -1.728
H 2.547 -5.256 -3.282
N 1.000 5.540 2.641
H 1.907 1.711 0.531
F -0.961 -1.747 -0.035
C -0.859 1.547 0.806
C -0.720 0.383 -1.258
H 2.219 2.168 2.215
C -2.685 1.303 -2.168
H 2.304 -1.808 -2.027
H 2.255 4.554 1.492
H 1.434 0.638 1.857
H -4.087 1.795 1.231
C -0.301 -4.825 -1.740
H -0.534 -4.923 -2.801
H 0.785 -0.765 -0.233
C 1.689 -3.797 0.348
C -3.152 1.251 1.324
H -3.194 0.343 0.722
C -0.128 -0.953 -0.800
H -0.388 1.361 3.474
H 3.693 -4.616 -2.105
O -2.131 2.122 0.860
H 1.726 -4.764 0.853
H -0.358 6.365 3.602
H -2.183 1.453 -3.125
O -0.365 5.650 2.963
S 0.300 0.259 -2.797
H -0.789 4.243 1.136
H -1.092 -4.238 -1.271
O -2.072 0.226 -1.462
H 0.904 -3.208 0.822
H 0.362 2.943 3.696
O -0.388 1.520 -0.537
C 0.197 3.792 1.057
H 0.467 3.731 0.002
C 0.144 2.361 1.627
H -0.700 -1.943 -2.613
C 1.510 1.682 1.545
H -0.323 -5.824 -1.303
C 0.194 -1.490 -2.185
H -0.900 0.521 1.193

**CO[C@@H](O[C@@]1(OC)S[C@H](C[Si](C)(C)C)[C@@H]1F)C(C)(C)C/C=N\O, C15H30FNO4SSi**

Rotational constants (GHz): 0.547, 0.096, 0.095

53
C15H30FNO4SSi
C -1.880 -0.713 1.165
C 2.919 1.510 -3.540
C 3.113 -1.460 -3.072
H 1.569 2.363 0.044
C -3.270 0.422 5.205
H 1.681 0.281 -4.733
C -4.772 -1.248 3.131
C 1.708 -0.376 -1.339
H -1.099 0.311 2.881
H 3.193 -1.733 -4.123
O 2.802 0.378 -0.905
H -5.064 2.025 3.072
H -2.541 1.215 5.377
H 4.280 0.527 0.463
H 1.432 2.555 1.811
H 4.635 0.936 -5.897
H -3.421 2.486 2.618
O 3.849 0.708 -5.397
H -0.317 -1.056 -3.084
N 3.920 1.620 -4.324
H -0.688 -1.773 -0.314
C 1.812 -0.698 -2.832
C 3.515 -0.192 0.184
H -4.934 -1.459 2.072
H -1.587 -1.344 3.176
C -4.157 1.683 2.569
H 0.712 -1.877 -4.265
H 3.980 -0.856 -2.813
H 1.660 -1.313 -0.769
Si -3.524 0.124 3.379
H -5.737 -0.974 3.559
F 0.307 -1.813 1.429
C -0.537 -1.149 0.568
O 0.682 0.821 1.110
S -1.840 0.781 0.076
C 1.753 0.583 -3.689
H -2.694 -1.379 0.886
H -4.446 -2.172 3.610
H 3.133 -2.376 -2.478
H -2.910 -0.477 5.707
C -0.069 0.238 0.115
H -0.012 2.743 0.788
H 0.845 1.127 -3.428
H 0.608 -2.492 -2.617
H -4.401 1.525 1.517
H -4.204 0.720 5.685
C 0.932 2.210 0.912
H 2.854 -0.371 1.032
H 3.998 -1.125 -0.114
C 0.627 -1.581 -3.219
C -1.876 -0.423 2.655
O 0.499 0.347 -1.147
H 2.961 2.186 -2.698